Calculated conformers (isolated molecules, atoms numbered as in the SMILES, hydrogens last, machine-learned potential, ±0.4 kJ/mol):

Nc1cc(S(=O)(=O)c2ccnnc2)ncn1:

conformer: shape | ΔE (kJ/mol)
- 1: H17-N1-C2-C3 172°; C3-C4-S5-O6 12°; C4-S5-C8-C9 91° | 0.00
- 2: H17-N1-C2-C3 171°; C3-C4-S5-O6 15°; C4-S5-C8-C9 -97° | 0.97

N#Cc1n[nH]c(C[C@H](/C=N/OC=O)Cc2nn[nH]n2)n1:

- 1: N5-C6-C7-C8 -83°; C6-C7-C8-C9 72°; C7-C8-C9-N10 4°; C9-N10-O11-C12 153°; N10-O11-C12-O13 -6°; hydrogen bond N5-H···O13 2.03 Å | 0.00
- 2: N5-C6-C7-C8 -81°; C6-C7-C8-C9 68°; C7-C8-C9-N10 11°; C9-N10-O11-C12 148°; N10-O11-C12-O13 -7°; hydrogen bond N5-H···N10 2.29 Å; hydrogen bond N5-H···O13 2.03 Å | 2.97
- 3: N5-C6-C7-C8 -95°; C6-C7-C8-C9 -179°; C7-C8-C9-N10 -9°; C9-N10-O11-C12 180°; N10-O11-C12-O13 -179°; hydrogen bond N5-H···N16 2.13 Å | 4.07
- 4: N5-C6-C7-C8 85°; C6-C7-C8-C9 -70°; C7-C8-C9-N10 -7°; C9-N10-O11-C12 -155°; N10-O11-C12-O13 6°; hydrogen bond N5-H···O13 2.07 Å | 4.64
- 5: N5-C6-C7-C8 -69°; C6-C7-C8-C9 76°; C7-C8-C9-N10 1°; C9-N10-O11-C12 138°; N10-O11-C12-O13 -7°; hydrogen bond N5-H···N10 2.27 Å; hydrogen bond N5-H···O13 2.03 Å | 5.95

N#Cc1n[nH]c(C[C@H](/C=N\OC=O)Cc2nn[nH]n2)n1:

- 1: N5-C6-C7-C8 -90°; C6-C7-C8-C9 -177°; C7-C8-C9-N10 161°; C9-N10-O11-C12 -180°; N10-O11-C12-O13 -179°; hydrogen bond N5-H···N16 2.09 Å | 0.00
- 2: N5-C6-C7-C8 93°; C6-C7-C8-C9 65°; C7-C8-C9-N10 108°; C9-N10-O11-C12 -179°; N10-O11-C12-O13 -180°; hydrogen bond N5-H···N16 2.10 Å | 0.11
- 3: N5-C6-C7-C8 88°; C6-C7-C8-C9 64°; C7-C8-C9-N10 158°; C9-N10-O11-C12 -178°; N10-O11-C12-O13 -180°; hydrogen bond N5-H···N19 2.11 Å | 5.34
- 4: N5-C6-C7-C8 90°; C6-C7-C8-C9 66°; C7-C8-C9-N10 156°; C9-N10-O11-C12 -172°; N10-O11-C12-O13 3°; hydrogen bond N5-H···N16 2.08 Å | 6.24
- 5: N5-C6-C7-C8 -121°; C6-C7-C8-C9 41°; C7-C8-C9-N10 44°; C9-N10-O11-C12 -164°; N10-O11-C12-O13 165° | 14.30